**Calculated bonds broken and formed (gas phase, 298.15 K, bond dissociation enthalpies in kJ/mol, ±2 kJ/mol)**

OCCc1ncc[nH]1 + hydrogen bromide (Br) -> OCCBr + imidazole (c1c[nH]cn1); broken C-C in OCCc1ncc[nH]1 473.3, Br-H in hydrogen bromide (Br) 364.7; formed C-Br in OCCBr 302.7, C-H in imidazole (c1c[nH]cn1) 488.9; ΔH 838.0 - 791.6 = 46.4 kJ/mol

N#CCCC(=O)OO[N+](=O)[O-] + hydrogen ([H][H]) -> O=[NH+][O-] + N#CCCC(=O)OO; broken N-O in N#CCCC(=O)OO[N+](=O)[O-] 122.1, H-H in hydrogen ([H][H]) 435.4; formed N-H in O=[NH+][O-] 294.5, O-H in N#CCCC(=O)OO 407.1; ΔH 557.5 - 701.6 = -144.1 kJ/mol